**Calculated enthalpies of homolysis (gas phase, 298.15 K, some bonds left out, machine-learned potential, ±2 kJ/mol)**

COC(=O)CC(O)C#N

bond	radicals formed	enthalpy of homolysis (kJ/mol)
C-C	COC(=O)C[CH]O + [C]#N	469
O-H	COC(=O)CC([O])C#N + hydrogen atom ([H])	463
C-O	methoxy radical (C[O]) + N#CC(O)C[C]=O	431
C-H	[CH2]OC(=O)CC(O)C#N + hydrogen atom ([H])	420
C-H	COC(=O)[CH]C(O)C#N + hydrogen atom ([H])	411
C-C	CO[C]=O + [CH2]C(O)C#N	405
C-O	methyl radical ([CH3]) + N#CC(O)CC([O])=O	385
C-O	COC(=O)C[CH]C#N + hydroxyl radical ([OH])	363
C-H	COC(=O)C[C](O)C#N + hydrogen atom ([H])	360
C-C	[CH2]C(=O)OC + N#C[CH]O	318

OC1CCCCC1Br

bond	radicals formed	enthalpy of homolysis (kJ/mol)
O-H	[O]C1CCCCC1Br + hydrogen atom ([H])	453
C-H	OC1[CH]CCCC1Br + hydrogen atom ([H])	419
C-H	OC1CC[CH]CC1Br + hydrogen atom ([H])	416
C-H	OC1C[CH]CCC1Br + hydrogen atom ([H])	416
C-H	OC1CCCC[C]1Br + hydrogen atom ([H])	415
C-H	OC1CCC[CH]C1Br + hydrogen atom ([H])	405
C-O	hydroxyl radical ([OH]) + BrC1[CH]CCCC1	395
C-Br	OC1[CH]CCCC1 + bromine atom ([Br])	311